Conformers (calculated, gas phase, atoms numbered as in the SMILES, hydrogens last, ±0.4 kJ/mol)

C1CC1[C@@H]1CC[C@H]([C@@H]2CO2)C1

| conformer | shape | energy above the lowest (kJ/mol) |
| --- | --- | --- |
| 1 | C2-C3-C4-C5 -157°; C6-C7-C8-C9 34° | 0.0 |
| 2 | C2-C3-C4-C5 -158°; C6-C7-C8-C9 21° | 1.1 |
| 3 | C2-C3-C4-C5 -159°; C6-C7-C8-C9 144° | 1.8 |
| 4 | C2-C3-C4-C5 -156°; C6-C7-C8-C9 -90° | 2.1 |
| 5 | C2-C3-C4-C5 -39°; C6-C7-C8-C9 148° | 2.9 |

CO[C@@H](C=O)S(=O)(=O)c1onnc1/C=N/O

| conformer | shape | energy above the lowest (kJ/mol) |
| --- | --- | --- |
| 1 | C1-O2-C3-C4 152°; O2-C3-C4-O5 -168°; O2-C3-S6-O7 61°; C3-S6-C9-O10 111°; N12-C13-C14-N15 -160° | 0.0 |
| 2 | C1-O2-C3-C4 151°; O2-C3-C4-O5 150°; O2-C3-S6-O7 175°; C3-S6-C9-O10 79°; N12-C13-C14-N15 1° | 1.0 |
| 3 | C1-O2-C3-C4 81°; O2-C3-C4-O5 -9°; O2-C3-S6-O7 -55°; C3-S6-C9-O10 68°; N12-C13-C14-N15 3° | 2.5 |
| 4 | C1-O2-C3-C4 157°; O2-C3-C4-O5 171°; O2-C3-S6-O7 129°; C3-S6-C9-O10 -119°; N12-C13-C14-N15 157° | 3.1 |
| 5 | C1-O2-C3-C4 -55°; O2-C3-C4-O5 -11°; O2-C3-S6-O7 -68°; C3-S6-C9-O10 -79°; N12-C13-C14-N15 1° | 5.9 |

CN(C)/C=N\CCO

| conformer | shape | energy above the lowest (kJ/mol) |
| --- | --- | --- |
| 1 | C1-N2-C4-N5 47°; C4-N5-C6-C7 153°; N5-C6-C7-O8 56°; C6-C7-O8-H20 -47°; hydrogen bond O8-H···N5 2.23 Å | 0.0 |
| 2 | C1-N2-C4-N5 41°; C4-N5-C6-C7 161°; N5-C6-C7-O8 56°; C6-C7-O8-H20 -47°; hydrogen bond O8-H···N5 2.21 Å | 0.2 |
| 3 | C1-N2-C4-N5 10°; C4-N5-C6-C7 -171°; N5-C6-C7-O8 -54°; C6-C7-O8-H20 46°; hydrogen bond O8-H···N5 2.17 Å | 0.3 |
| 4 | C1-N2-C4-N5 -175°; C4-N5-C6-C7 -168°; N5-C6-C7-O8 -55°; C6-C7-O8-H20 48°; hydrogen bond O8-H···N5 2.21 Å | 0.4 |

COC[C@@H]1NC(=O)[C@H]1[C@@H]1CO1

| conformer | shape | energy above the lowest (kJ/mol) |
| --- | --- | --- |
| 1 | C1-O2-C3-C4 179°; O2-C3-C4-N5 -67°; C6-C8-C9-C10 -104° | 0.0 |
| 2 | C1-O2-C3-C4 179°; O2-C3-C4-N5 174°; C6-C8-C9-C10 140° | 0.1 |
| 3 | C1-O2-C3-C4 178°; O2-C3-C4-N5 54°; C6-C8-C9-C10 -107° | 4.9 |
| 4 | C1-O2-C3-C4 -83°; O2-C3-C4-N5 -65°; C6-C8-C9-C10 -104° | 6.2 |

COC[C@@H]1NC(=O)[C@H]1[C@H]1CO1

| conformer | shape | energy above the lowest (kJ/mol) |
| --- | --- | --- |
| 1 | C1-O2-C3-C4 179°; O2-C3-C4-N5 -69°; C6-C8-C9-C10 -28° | 0.0 |
| 2 | C1-O2-C3-C4 179°; O2-C3-C4-N5 171°; C6-C8-C9-C10 -28° | 1.4 |
| 3 | C1-O2-C3-C4 178°; O2-C3-C4-N5 -66°; C6-C8-C9-C10 73° | 4.1 |
| 4 | C1-O2-C3-C4 -177°; O2-C3-C4-N5 59°; C6-C8-C9-C10 -27° | 4.3 |

CN(C)[C@@H]1C[C@@H]2C[C@H](Oc3cccc4ncoc34)[C@@H]21

| conformer | shape | energy above the lowest (kJ/mol) |
| --- | --- | --- |
| 1 | C1-N2-C4-C5 -178°; C7-C8-O9-C10 180°; C8-O9-C10-C11 173° | 0.0 |
| 2 | C1-N2-C4-C5 176°; C7-C8-O9-C10 73°; C8-O9-C10-C11 -1° | 0.5 |
| 3 | C1-N2-C4-C5 176°; C7-C8-O9-C10 70°; C8-O9-C10-C11 3° | 0.6 |
| 4 | C1-N2-C4-C5 -64°; C7-C8-O9-C10 55°; C8-O9-C10-C11 -148° | 4.5 |